# Calculated conformers of C#C[C@@H]1[C@@H](OC)C[C@@H](C(F)(F)F)[C@@H](Cl)[C@@]1(F)Br (isolated molecules, atoms numbered as in the SMILES, hydrogens last, ±0.004 eV)

| conformer | shape | energy above the lowest (eV) |
| --- | --- | --- |
| 1 | C3-C4-O5-C6 -150°; C7-C8-C9-F10 50°; C2 on C3 equatorial; O5 on C4 equatorial; C9 on C8 equatorial; Cl14 on C13 axial; F16 on C15 axial; Br17 on C15 equatorial | 0.000 |
| 2 | C3-C4-O5-C6 52°; C7-C8-C9-F10 50°; C2 on C3 equatorial; O5 on C4 equatorial; C9 on C8 equatorial; Cl14 on C13 axial; F16 on C15 axial; Br17 on C15 equatorial | 0.063 |